# Calculated vibrations (gas phase, harmonic)

## C=C[C@@H](OC)S/C=C\Cl, C6H9ClOS

Frequencies (harmonic, cm-1): 26, 64, 83, 111, 136, 171, 210, 234, 279, 388, 426, 451, 561, 577, 630, 669, 719, 784, 857, 894, 953, 960, 989, 1019, 1116, 1161, 1184, 1187, 1232, 1271, 1320, 1325, 1365, 1446, 1479, 1498, 1520, 1623, 1687, 2996, 3015, 3087, 3153, 3161, 3186, 3187, 3236, 3258
Zero-point energy: 364 kJ/mol
Entropy at 298.15 K (vibrations below 60 cm^-1 counted as 60): 436.8 J/(mol K)
Rotational constants (GHz): 2.055, 0.605, 0.536

## C=C[C@@H]1[C@@H]2OCC[C@H](/C=N\OC#Cc3c[nH]cn3)[C@H]2[C@@H]1B(O)O, C15H18BN3O4

Frequencies (harmonic, cm-1): 11, 18, 26, 42, 60, 68, 76, 88, 102, 114, 141, 158, 166, 176, 199, 267, 283, 312, 333, 374, 383, 396, 410, 421, 425, 447, 485, 510, 511, 526, 539, 550, 566, 598, 605, 641, 654, 686, 698, 699, 754, 774, 779, 812, 840, 848, 874, 902, 917, 938, 946, 954, 956, 968, 1014, 1025, 1040, 1045, 1053, 1054, 1078, 1082, 1084, 1116, 1127, 1130, 1141, 1164, 1171, 1177, 1214, 1224, 1234, 1239, 1258, 1278, 1300, 1306, 1321, 1331, 1337, 1344, 1370, 1375, 1383, 1399, 1403, 1414, 1420, 1444, 1464, 1467, 1484, 1506, 1530, 1595, 1679, 1687, 2343, 2953, 2988, 3029, 3031, 3042, 3058, 3076, 3084, 3117, 3150, 3153, 3163, 3250, 3265, 3288, 3679, 3847, 3856
Zero-point energy: 855 kJ/mol
Entropy at 298.15 K (vibrations below 60 cm^-1 counted as 60): 646.2 J/(mol K)
Rotational constants (GHz): 0.505, 0.117, 0.102

## C=C[C@@H]1[C@@H]2OCC[C@H](/C=N\OC#Cc3c[nH]cn3)[C@H]2[C@H]1B(O)O, C15H18BN3O4

Frequencies (harmonic, cm-1): 16, 34, 48, 50, 63, 68, 78, 100, 111, 117, 142, 146, 174, 197, 215, 265, 302, 318, 344, 362, 370, 388, 400, 416, 434, 461, 472, 498, 514, 553, 554, 578, 628, 654, 655, 683, 698, 705, 722, 740, 777, 780, 796, 806, 846, 858, 880, 890, 916, 929, 945, 950, 960, 965, 1010, 1017, 1029, 1058, 1071, 1082, 1086, 1108, 1113, 1123, 1126, 1148, 1149, 1166, 1173, 1190, 1212, 1231, 1239, 1242, 1262, 1280, 1294, 1312, 1320, 1325, 1328, 1347, 1357, 1367, 1375, 1396, 1409, 1413, 1445, 1452, 1469, 1480, 1484, 1505, 1534, 1608, 1683, 1691, 2325, 2993, 3013, 3032, 3037, 3083, 3084, 3090, 3099, 3113, 3129, 3141, 3151, 3235, 3269, 3293, 3678, 3694, 3728
Zero-point energy: 858 kJ/mol
Entropy at 298.15 K (vibrations below 60 cm^-1 counted as 60): 637.8 J/(mol K)
Rotational constants (GHz): 0.412, 0.166, 0.132

## CC(C)c1ccc2nc([N+](=O)[O-])[nH]c2c1, C10H11N3O2

Frequencies (harmonic, cm-1): 36, 62, 84, 129, 131, 217, 228, 257, 260, 262, 275, 374, 403, 410, 451, 464, 523, 566, 584, 638, 649, 662, 739, 766, 781, 805, 840, 862, 869, 904, 933, 964, 973, 979, 1009, 1064, 1139, 1143, 1149, 1180, 1227, 1248, 1301, 1325, 1337, 1349, 1370, 1401, 1404, 1423, 1447, 1487, 1493, 1498, 1510, 1514, 1545, 1566, 1611, 1621, 1678, 3034, 3034, 3036, 3108, 3113, 3117, 3120, 3186, 3186, 3215, 3664
Zero-point energy: 538 kJ/mol
Entropy at 298.15 K (vibrations below 60 cm^-1 counted as 60): 472.2 J/(mol K)
Rotational constants (GHz): 2.042, 0.273, 0.254

## O=C(N[C@@H]1CCCc2ncncc21)[C@@H]1CC[C@@H](Cl)C1, C14H18ClN3O

Frequencies (harmonic, cm-1): 10, 22, 32, 52, 62, 96, 137, 147, 166, 220, 250, 263, 278, 327, 338, 360, 382, 392, 429, 448, 493, 548, 564, 598, 608, 641, 667, 696, 746, 764, 768, 794, 829, 852, 868, 886, 899, 928, 944, 953, 960, 973, 990, 1008, 1015, 1045, 1058, 1076, 1087, 1095, 1127, 1139, 1171, 1181, 1191, 1199, 1214, 1221, 1230, 1238, 1258, 1274, 1277, 1296, 1297, 1313, 1323, 1348, 1351, 1364, 1368, 1372, 1382, 1401, 1410, 1437, 1473, 1478, 1488, 1489, 1495, 1501, 1505, 1532, 1605, 1628, 1733, 3028, 3034, 3040, 3053, 3058, 3068, 3069, 3076, 3096, 3102, 3109, 3119, 3129, 3132, 3135, 3154, 3190, 3647
Zero-point energy: 815 kJ/mol
Entropy at 298.15 K (vibrations below 60 cm^-1 counted as 60): 555.0 J/(mol K)
Rotational constants (GHz): 0.725, 0.149, 0.139

## CN(C)[C@@H]1CCC[C@@H]1P(C)C, C9H20NP

Frequencies (harmonic, cm-1): 52, 92, 120, 125, 169, 194, 217, 230, 247, 263, 266, 277, 288, 320, 367, 399, 465, 529, 579, 629, 692, 722, 725, 805, 830, 845, 879, 912, 915, 933, 958, 967, 985, 1029, 1058, 1066, 1093, 1112, 1130, 1137, 1186, 1210, 1237, 1249, 1260, 1293, 1304, 1308, 1317, 1324, 1332, 1343, 1361, 1394, 1441, 1465, 1471, 1472, 1477, 1487, 1491, 1497, 1502, 1505, 1511, 1519, 1522, 2866, 2933, 2942, 3018, 3020, 3030, 3046, 3058, 3068, 3084, 3087, 3098, 3102, 3106, 3110, 3121, 3131, 3142, 3144, 3150
Zero-point energy: 738 kJ/mol
Entropy at 298.15 K (vibrations below 60 cm^-1 counted as 60): 467.4 J/(mol K)
Rotational constants (GHz): 1.218, 0.833, 0.589